Conformers, calculated (gas phase, atoms numbered as in the SMILES, hydrogens last, from a machine-learned potential, ±0.004 eV)

C1CC[C@@H]2NC[C@@H]3SCCC[C@H]3[C@@H]2C1

| conformer | shape | ΔE (eV) |
| --- | --- | --- |
| 1 | differs in other angles | 0.000 |
| 2 | differs in other angles | 0.027 |
| 3 | differs in other angles | 0.058 |
| 4 | differs in other angles | 0.163 |
| 5 | differs in other angles | 0.182 |

C1CC[C@@H]2NC[C@H]3SCCC[C@H]3[C@@H]2C1

| conformer | shape | ΔE (eV) |
| --- | --- | --- |
| 1 | N5 on C4 axial; C12 on C13 equatorial; C3 on C4 equatorial; S8 on C7 equatorial; C11 on C12 axial; C14 on C13 axial; C6 on C7 axial; C13 on C12 equatorial | 0.000 |
| 2 | differs in other angles | 0.297 |

COC(=O)[C@@H](COC(=O)c1nnn[nH]1)[C@@H](O)C(C)C

| conformer | shape | ΔE (eV) |
| --- | --- | --- |
| 1 | C1-O2-C3-O4 4°; O2-C3-C5-C6 97°; C3-C5-C6-O7 -77°; C5-C6-O7-C8 91°; C6-O7-C8-O9 0°; hydrogen bond O16-H···O4 2.06 Å | 0.000 |
| 2 | C1-O2-C3-O4 2°; O2-C3-C5-C6 61°; C3-C5-C6-O7 59°; C5-C6-O7-C8 96°; C6-O7-C8-O9 13°; hydrogen bond O16-H···O4 2.01 Å | 0.023 |
| 3 | C1-O2-C3-O4 2°; O2-C3-C5-C6 57°; C3-C5-C6-O7 71°; C5-C6-O7-C8 149°; C6-O7-C8-O9 18°; hydrogen bond N14-H···O16 1.89 Å; hydrogen bond O16-H···O4 1.91 Å | 0.036 |
| 4 | C1-O2-C3-O4 0°; O2-C3-C5-C6 111°; C3-C5-C6-O7 -56°; C5-C6-O7-C8 -78°; C6-O7-C8-O9 -2°; hydrogen bond O16-H···O4 2.08 Å | 0.047 |
| 5 | C1-O2-C3-O4 -2°; O2-C3-C5-C6 139°; C3-C5-C6-O7 54°; C5-C6-O7-C8 91°; C6-O7-C8-O9 23°; hydrogen bond N14-H···O4 2.06 Å | 0.122 |